Computed isomers (gas phase, 298.15 K):

C12H15NS (±1 kJ/mol)

isomer,relative enthalpy (kJ/mol)
C=C[C@H](S)C[C@@H](C=C)c1ccncc1,0
C=C[C@H](S)C[C@H](C=C)c1ccncc1,0

C13H15NO3S (±3 kJ/mol)

isomer,relative enthalpy (kJ/mol)
O=C(O[C@H]1OCN[C@@H]2CSC[C@H]12)c1ccccc1,0
COc1cccc2c(C(=O)OC(C)(C)C)nsc12,3
C[C@H](Cc1ccc(C#N)cc1)OC(=O)C[S@](C)=O,63
O=C(C1CC1)[C@H]1C[C@@H]1S(=O)(=O)Nc1ccccc1,193
O=C(CC1CCC1)SCc1ccc([N+](=O)[O-])cc1,327
O=C(Cc1ccc([N+](=O)[O-])cc1)SCC1CCC1,327
C[S@](=O)[C@@H]1CCC=C[C@H]1c1ccc([N+](=O)[O-])cc1,367
C=C[C@H](COC)S/C=C/c1ccc([N+](=O)[O-])cc1,441